**Electron affinities of radicals (computed, isolated molecules, 298.15 K, machine-learned potential, ±2 kJ/mol)**

{"radical": "[C]#CCNC(=O)NC", "anion": "[C-]#CCNC(=O)NC", "electron_affinity_kj_per_mol": 341.0}
{"radical": "C#CC[N]C(=O)NC", "anion": "C#CC[N-]C(=O)NC", "electron_affinity_kj_per_mol": 249.6}
{"radical": "C#CCNC(=O)[N]C", "anion": "C#CCNC(=O)[N-]C", "electron_affinity_kj_per_mol": 240.2}
{"radical": "[C]#CCNC(=O)NCN", "anion": "[C-]#CCNC(=O)NCN", "electron_affinity_kj_per_mol": 354.1}
{"radical": "C#CC[N]C(=O)NCN", "anion": "C#CC[N-]C(=O)NCN", "electron_affinity_kj_per_mol": 269.6}
{"radical": "C#CCNC(=O)[N]CN", "anion": "C#CCNC(=O)[N-]CN", "electron_affinity_kj_per_mol": 262.9}
{"radical": "[C]#CCNC(=O)NCS", "anion": "[C-]#CCNC(=O)NCS", "electron_affinity_kj_per_mol": 332.7}
{"radical": "C#CC[N]C(=O)NCS", "anion": "C#CC[N-]C(=O)NCS", "electron_affinity_kj_per_mol": 286.6}
{"radical": "C#CCNC(=O)[N]CS", "anion": "C#CCNC(=O)[N-]CS", "electron_affinity_kj_per_mol": 279.5}
{"radical": "C#CCNC(=O)NC[S]", "anion": "C#CCNC(=O)NC[S-]", "electron_affinity_kj_per_mol": 271.1}
{"radical": "C=CC[N]C(=O)NC", "anion": "C=CC[N-]C(=O)NC", "electron_affinity_kj_per_mol": 235.1}
{"radical": "C=CCNC(=O)[N]C", "anion": "C=CCNC(=O)[N-]C", "electron_affinity_kj_per_mol": 230.4}